Reaction enthalpies from bond strengths, calculated (gas phase, 298.15 K, bond dissociation enthalpies in kJ/mol, ±2 kJ/mol)

CC(=O)NN1CC(N)CC1=O + N (ammonia) -> CN (methylamine) + NC1CC(=O)N(NC=O)C1: ΔH 78.3 kJ/mol
  broken: C-C in CC(=O)NN1CC(N)CC1=O 380.4, N-H in N (ammonia) 448.6
  formed: C-N in CN (methylamine) 352.4, C-H in NC1CC(=O)N(NC=O)C1 398.3

CC(CCC(F)(F)F)CC(=O)O + F (hydrogen fluoride) -> CC(F)CCC(F)(F)F + CC(=O)O (acetic acid): ΔH 28.5 kJ/mol
  broken: C-C in CC(CCC(F)(F)F)CC(=O)O 353.0, F-H in F (hydrogen fluoride) 570.3
  formed: C-F in CC(F)CCC(F)(F)F 482.2, C-H in CC(=O)O (acetic acid) 412.6